## Bond lengths and angles of CCOc1cc(P(C)C)c(S)c2onnc12, calculated (isolated molecules, atoms numbered as in the SMILES, hydrogens last)

bond,length (Å)
C1-C2,1.506
C2-O3,1.433
O3-C4,1.345
C4:C5,1.390
C5:C6,1.405
C6-P7,1.836
P7-C8,1.832
P7-C9,1.840
C6:C10,1.402
C10-S11,1.763
C10:C12,1.387
C12:O13,1.340
O13:N14,1.455
N14:N15,1.245
N15:C16,1.389
C16:C4,1.404
C16:C12,1.391
C1-H17,1.088
C1-H18,1.088
C1-H19,1.089
C2-H20,1.090
C2-H21,1.090
C5-H22,1.080
C8-H23,1.090
C8-H24,1.090
C8-H25,1.089
C9-H26,1.090
C9-H27,1.090
C9-H28,1.088
S11-H29,1.339

angle,value (degrees)
C1-C2-O3,106.8
C2-O3-C4,118.5
O3-C4-C5,117.2
O3-C4-C16,126.9
C5-C4-C16,115.8
C4-C5-C6,123.4
C5-C6-P7,122.5
C5-C6-C10,120.5
P7-C6-C10,116.9
C6-P7-C8,102.3
C6-P7-C9,98.8
C8-P7-C9,99.1
C6-C10-S11,122.4
C6-C10-C12,115.5